# Conformers, calculated (isolated molecules, atoms numbered as in the SMILES, hydrogens last, ±0.1 kcal/mol)

## N#C[C@@H]1COCC[C@@H]1/C=C/[C@H]1C[C@@H]2CCCO[C@H]2CS1

conformer: shape | ΔE (kcal/mol)
- 1: C7-C8-C9-C10 117°; C9-C10-C11-C12 7°; C2 on C3 axial; C9 on C8 equatorial; C10 on C11 axial; C14 on C13 equatorial; O17 on C18 equatorial; C12 on C13 equatorial; C19 on C18 equatorial | 0.00
- 2: C7-C8-C9-C10 120°; C9-C10-C11-C12 115°; C2 on C3 axial; C9 on C8 equatorial; C10 on C11 axial; C14 on C13 equatorial; O17 on C18 equatorial; C12 on C13 equatorial; C19 on C18 equatorial | 0.70
- 3: C7-C8-C9-C10 116°; C9-C10-C11-C12 109°; C2 on C3 axial; C9 on C8 equatorial; C10 on C11 axial; C14 on C13 equatorial; O17 on C18 equatorial; C12 on C13 equatorial; C19 on C18 equatorial | 0.74
- 4: C7-C8-C9-C10 -5°; C9-C10-C11-C12 9°; C2 on C3 axial; C9 on C8 equatorial; C10 on C11 axial; C14 on C13 equatorial; O17 on C18 equatorial; C12 on C13 equatorial; C19 on C18 equatorial | 0.84

## N#C[C@@H]1COCC[C@@H]1/C=C/[C@H]1C[C@H]2CCCO[C@H]2CS1

- 1: C7-C8-C9-C10 120°; C9-C10-C11-C12 -2° | 0.00
- 2: C7-C8-C9-C10 0°; C9-C10-C11-C12 3° | 1.21
- 3: C7-C8-C9-C10 120°; C9-C10-C11-C12 117° | 1.57
- 4: C7-C8-C9-C10 121°; C9-C10-C11-C12 119° | 1.59
- 5: C7-C8-C9-C10 -4°; C9-C10-C11-C12 119° | 1.90